Computed acidities (isolated molecules, 298.15 K, ±0.02 eV):

**NC1CCC1CC=NO**

ion formed	atom	deprotonation enthalpy (eV)
NC1CCC1CC=N[O-]	O	15.456
[NH-]C1CCC1CC=NO	N	16.796

**CS(=O)(=O)c1ccc2cc(C#N)oc2c1**

ion formed	atom	deprotonation enthalpy (eV)
[CH2-]S(=O)(=O)c1ccc2cc(C#N)oc2c1	C	15.371

**COC(=O)COC(=O)C(O)C#N**

ion formed	atom	deprotonation enthalpy (eV)
COC(=O)COC(=O)[C-](O)C#N	C	14.665
COC(=O)COC(=O)C([O-])C#N	O	15.093
COC(=O)[CH-]OC(=O)C(O)C#N	C	15.350

**OC1CCN=N1**

ion formed	atom	deprotonation enthalpy (eV)
[O-]C1CCN=N1	O	15.670

**CC(=O)Oc1cccc(OC(C)=O)c1**

ion formed	atom	deprotonation enthalpy (eV)
[CH2-]C(=O)Oc1cccc(OC(C)=O)c1	C	15.600

**Cc1ccc(-c2cc[nH]c(=O)c2)cc1**

ion formed	atom	deprotonation enthalpy (eV)
Cc1ccc(-c2cc[n-]c(=O)c2)cc1	N	14.981